Electron affinities of radicals (calculated, gas phase, 298.15 K, ±0.02 eV)

| radical | anion | electron affinity (eV) |
| --- | --- | --- |
| O=C(O)[CH]NCc1ccccc1 | O=C(O)[CH-]NCc1ccccc1 | 1.253 |
| [O]C(=O)CNCl | O=C([O-])CNCl | 3.999 |